Calculated electron affinities of radicals (gas phase, 298.15 K, ±2 kJ/mol)

radical	anion	electron affinity (kJ/mol)
CSC1CCN(C[NH])C1	CSC1CCN(C[NH-])C1	110.9